Conformers, calculated (isolated molecules, atoms numbered as in the SMILES, hydrogens last, ±0.1 kcal/mol)

CC(=O)OCC(=O)Nc1cccc(Br)c1

conformer	shape	energy above the lowest (kcal/mol)
1	C1-C2-O4-C5 -174°; C2-O4-C5-C6 -89°; O4-C5-C6-O7 -113°; C5-C6-N8-C9 -177°; C6-N8-C9-C10 -2°; hydrogen bond N8-H···O3 1.98 Å	0.00
2	C1-C2-O4-C5 -174°; C2-O4-C5-C6 -88°; O4-C5-C6-O7 -112°; C5-C6-N8-C9 -178°; C6-N8-C9-C10 -180°; hydrogen bond N8-H···O3 1.98 Å	0.07
3	C1-C2-O4-C5 180°; C2-O4-C5-C6 -179°; O4-C5-C6-O7 180°; C5-C6-N8-C9 180°; C6-N8-C9-C10 -179°	0.44
4	C1-C2-O4-C5 -180°; C2-O4-C5-C6 89°; O4-C5-C6-O7 -170°; C5-C6-N8-C9 180°; C6-N8-C9-C10 4°	0.97

COC(=O)C/C=N/CS(C)(=O)=O

conformer	shape	energy above the lowest (kcal/mol)
1	C1-O2-C3-O4 0°; O2-C3-C5-C6 177°; C3-C5-C6-N7 -130°; C6-N7-C8-S9 103°; N7-C8-S9-C10 59°	0.00
2	C1-O2-C3-O4 -2°; O2-C3-C5-C6 -54°; C3-C5-C6-N7 -113°; C6-N7-C8-S9 -95°; N7-C8-S9-C10 -58°	0.64
3	C1-O2-C3-O4 0°; O2-C3-C5-C6 33°; C3-C5-C6-N7 121°; C6-N7-C8-S9 -102°; N7-C8-S9-C10 -59°	0.82
4	C1-O2-C3-O4 -4°; O2-C3-C5-C6 -76°; C3-C5-C6-N7 106°; C6-N7-C8-S9 90°; N7-C8-S9-C10 55°	0.90
5	C1-O2-C3-O4 1°; O2-C3-C5-C6 -149°; C3-C5-C6-N7 -94°; C6-N7-C8-S9 -75°; N7-C8-S9-C10 -49°	1.01

Cc1cc(CCO)cc([C@H](CC(C)C)[C@H](C)S(C)(=O)=O)c1

conformer	shape	energy above the lowest (kcal/mol)
1	C3-C4-C5-C6 -81°; C4-C5-C6-O7 -62°; C5-C6-O7-H30 55°; C8-C9-C10-C11 -128°; C9-C10-C11-C12 176°	0.00
2	C3-C4-C5-C6 111°; C4-C5-C6-O7 -63°; C5-C6-O7-H30 -177°; C8-C9-C10-C11 -132°; C9-C10-C11-C12 176°	0.09
3	C3-C4-C5-C6 -82°; C4-C5-C6-O7 -62°; C5-C6-O7-H30 57°; C8-C9-C10-C11 -129°; C9-C10-C11-C12 70°	1.41
4	C3-C4-C5-C6 86°; C4-C5-C6-O7 -178°; C5-C6-O7-H30 -65°; C8-C9-C10-C11 61°; C9-C10-C11-C12 55°	2.15
5	C3-C4-C5-C6 -96°; C4-C5-C6-O7 62°; C5-C6-O7-H30 -58°; C8-C9-C10-C11 44°; C9-C10-C11-C12 54°	2.42

CN(C)CC(=O)OC[S@](C)=O

conformer	shape	energy above the lowest (kcal/mol)
1	C1-N2-C4-C5 67°; N2-C4-C5-O6 -134°; C4-C5-O7-C8 -172°; C5-O7-C8-S9 101°; O7-C8-S9-C10 54°	0.00
2	C1-N2-C4-C5 64°; N2-C4-C5-O6 4°; C4-C5-O7-C8 -179°; C5-O7-C8-S9 -89°; O7-C8-S9-C10 -64°	0.86
3	C1-N2-C4-C5 -68°; N2-C4-C5-O6 114°; C4-C5-O7-C8 170°; C5-O7-C8-S9 -84°; O7-C8-S9-C10 -59°	1.03
4	C1-N2-C4-C5 63°; N2-C4-C5-O6 -85°; C4-C5-O7-C8 -174°; C5-O7-C8-S9 82°; O7-C8-S9-C10 -176°	1.28
5	C1-N2-C4-C5 -167°; N2-C4-C5-O6 3°; C4-C5-O7-C8 -179°; C5-O7-C8-S9 -87°; O7-C8-S9-C10 -65°	1.44

CN(C)[C@H]1CC(=O)N(Br)C1

conformer	shape	energy above the lowest (kcal/mol)
1	C1-N2-C4-C5 62°	0.00
2	C1-N2-C4-C5 170°	1.09
3	C1-N2-C4-C5 -54°	1.35
4	C1-N2-C4-C5 -50°	2.00
5	C1-N2-C4-C5 169°	2.28

NC/C=C(/O)CO

conformer	shape	energy above the lowest (kcal/mol)
1	H8-N1-C2-C3 -55°; N1-C2-C3-C4 -59°; C3-C4-O5-H13 0°; C3-C4-C6-O7 -7°; C4-C6-O7-H16 53°; hydrogen bond O7-H···N1 1.88 Å	0.00
2	H8-N1-C2-C3 177°; N1-C2-C3-C4 121°; C3-C4-O5-H13 6°; C3-C4-C6-O7 -124°; C4-C6-O7-H16 -51°	1.91
3	H8-N1-C2-C3 -179°; N1-C2-C3-C4 -116°; C3-C4-O5-H13 162°; C3-C4-C6-O7 -136°; C4-C6-O7-H16 69°; hydrogen bond O5-H···O7 2.15 Å	2.16
4	H8-N1-C2-C3 65°; N1-C2-C3-C4 -117°; C3-C4-O5-H13 5°; C3-C4-C6-O7 -118°; C4-C6-O7-H16 -52°	2.19
5	H8-N1-C2-C3 -54°; N1-C2-C3-C4 111°; C3-C4-O5-H13 4°; C3-C4-C6-O7 -122°; C4-C6-O7-H16 -51°	2.25